Computed deprotonation enthalpies (isolated molecules, 298.15 K, machine-learned potential, ±1.8 kJ/mol)

C=CN(C)CCO

| ion formed | atom | deprotonation enthalpy (kJ/mol) |
| --- | --- | --- |
| C=CN(C)CC[O-] | O | 1548.6 |

C=CN(C)CN

| ion formed | atom | deprotonation enthalpy (kJ/mol) |
| --- | --- | --- |
| C=CN(C)C[NH-] | N | 1609.1 |

C=CN(C)CO

| ion formed | atom | deprotonation enthalpy (kJ/mol) |
| --- | --- | --- |
| C=CN(C)C[O-] | O | 1528.2 |